Calculated conformers (gas phase, atoms numbered as in the SMILES, hydrogens last, ±0.1 kcal/mol):

COCSSCC(F)F

| conformer | shape | ΔE (kcal/mol) |
| --- | --- | --- |
| 1 | C1-O2-C3-S4 71°; O2-C3-S4-S5 76°; C3-S4-S5-C6 -89°; S4-S5-C6-C7 94°; S5-C6-C7-F8 66° | 0.00 |
| 2 | C1-O2-C3-S4 72°; O2-C3-S4-S5 72°; C3-S4-S5-C6 -82°; S4-S5-C6-C7 -71°; S5-C6-C7-F8 -70° | 0.26 |
| 3 | C1-O2-C3-S4 69°; O2-C3-S4-S5 72°; C3-S4-S5-C6 -80°; S4-S5-C6-C7 -74°; S5-C6-C7-F8 77° | 0.85 |
| 4 | C1-O2-C3-S4 -172°; O2-C3-S4-S5 80°; C3-S4-S5-C6 -97°; S4-S5-C6-C7 76°; S5-C6-C7-F8 62° | 1.45 |
| 5 | C1-O2-C3-S4 178°; O2-C3-S4-S5 -72°; C3-S4-S5-C6 84°; S4-S5-C6-C7 73°; S5-C6-C7-F8 -175° | 1.72 |

COCSSCCC#N

| conformer | shape | ΔE (kcal/mol) |
| --- | --- | --- |
| 1 | C1-O2-C3-S4 -71°; O2-C3-S4-S5 -81°; C3-S4-S5-C6 92°; S4-S5-C6-C7 -83°; S5-C6-C7-C8 178° | 0.00 |
| 2 | C1-O2-C3-S4 170°; O2-C3-S4-S5 -85°; C3-S4-S5-C6 96°; S4-S5-C6-C7 -63°; S5-C6-C7-C8 -57° | 0.34 |
| 3 | C1-O2-C3-S4 179°; O2-C3-S4-S5 73°; C3-S4-S5-C6 -82°; S4-S5-C6-C7 -63°; S5-C6-C7-C8 -180° | 1.43 |
| 4 | C1-O2-C3-S4 -71°; O2-C3-S4-S5 -69°; C3-S4-S5-C6 84°; S4-S5-C6-C7 178°; S5-C6-C7-C8 -180° | 1.53 |
| 5 | C1-O2-C3-S4 180°; O2-C3-S4-S5 -72°; C3-S4-S5-C6 83°; S4-S5-C6-C7 63°; S5-C6-C7-C8 65° | 1.93 |

COCSSCCCl

| conformer | shape | ΔE (kcal/mol) |
| --- | --- | --- |
| 1 | C1-O2-C3-S4 -69°; O2-C3-S4-S5 -79°; C3-S4-S5-C6 92°; S4-S5-C6-C7 -87°; S5-C6-C7-Cl8 179° | 0.00 |
| 2 | C1-O2-C3-S4 68°; O2-C3-S4-S5 68°; C3-S4-S5-C6 89°; S4-S5-C6-C7 69°; S5-C6-C7-Cl8 -179° | 1.26 |
| 3 | C1-O2-C3-S4 -68°; O2-C3-S4-S5 98°; C3-S4-S5-C6 90°; S4-S5-C6-C7 69°; S5-C6-C7-Cl8 -179° | 1.33 |
| 4 | C1-O2-C3-S4 179°; O2-C3-S4-S5 -73°; C3-S4-S5-C6 84°; S4-S5-C6-C7 70°; S5-C6-C7-Cl8 -180° | 1.61 |
| 5 | C1-O2-C3-S4 169°; O2-C3-S4-S5 -85°; C3-S4-S5-C6 95°; S4-S5-C6-C7 -67°; S5-C6-C7-Cl8 -61° | 1.65 |

COCSSCCF

| conformer | shape | ΔE (kcal/mol) |
| --- | --- | --- |
| 1 | C1-O2-C3-S4 71°; O2-C3-S4-S5 71°; C3-S4-S5-C6 -83°; S4-S5-C6-C7 -70°; S5-C6-C7-F8 177° | 0.00 |
| 2 | C1-O2-C3-S4 -72°; O2-C3-S4-S5 -73°; C3-S4-S5-C6 82°; S4-S5-C6-C7 69°; S5-C6-C7-F8 66° | 0.74 |
| 3 | C1-O2-C3-S4 -70°; O2-C3-S4-S5 -81°; C3-S4-S5-C6 93°; S4-S5-C6-C7 -86°; S5-C6-C7-F8 -65° | 1.05 |
| 4 | C1-O2-C3-S4 70°; O2-C3-S4-S5 -98°; C3-S4-S5-C6 -95°; S4-S5-C6-C7 61°; S5-C6-C7-F8 60° | 1.29 |
| 5 | C1-O2-C3-S4 69°; O2-C3-S4-S5 -98°; C3-S4-S5-C6 -90°; S4-S5-C6-C7 -71°; S5-C6-C7-F8 179° | 1.38 |

COCSSCOC(C)=O

| conformer | shape | ΔE (kcal/mol) |
| --- | --- | --- |
| 1 | C1-O2-C3-S4 68°; O2-C3-S4-S5 -99°; C3-S4-S5-C6 -90°; S4-S5-C6-O7 74°; S5-C6-O7-C8 82° | 0.00 |
| 2 | C1-O2-C3-S4 72°; O2-C3-S4-S5 -124°; C3-S4-S5-C6 93°; S4-S5-C6-O7 -86°; S5-C6-O7-C8 -77° | 0.94 |
| 3 | C1-O2-C3-S4 -69°; O2-C3-S4-S5 -69°; C3-S4-S5-C6 -88°; S4-S5-C6-O7 72°; S5-C6-O7-C8 173° | 1.03 |
| 4 | C1-O2-C3-S4 172°; O2-C3-S4-S5 -73°; C3-S4-S5-C6 104°; S4-S5-C6-O7 -58°; S5-C6-O7-C8 -74° | 1.78 |
| 5 | C1-O2-C3-S4 -71°; O2-C3-S4-S5 -69°; C3-S4-S5-C6 84°; S4-S5-C6-O7 172°; S5-C6-O7-C8 179° | 2.38 |

COCSSCOC(F)(F)F

| conformer | shape | ΔE (kcal/mol) |
| --- | --- | --- |
| 1 | C1-O2-C3-S4 71°; O2-C3-S4-S5 72°; C3-S4-S5-C6 -83°; S4-S5-C6-O7 -71°; S5-C6-O7-C8 166° | 0.00 |
| 2 | C1-O2-C3-S4 69°; O2-C3-S4-S5 68°; C3-S4-S5-C6 -97°; S4-S5-C6-O7 67°; S5-C6-O7-C8 86° | 0.34 |
| 3 | C1-O2-C3-S4 -71°; O2-C3-S4-S5 -72°; C3-S4-S5-C6 83°; S4-S5-C6-O7 69°; S5-C6-O7-C8 93° | 0.38 |
| 4 | C1-O2-C3-S4 71°; O2-C3-S4-S5 -99°; C3-S4-S5-C6 -88°; S4-S5-C6-O7 74°; S5-C6-O7-C8 -173° | 0.69 |
| 5 | C1-O2-C3-S4 71°; O2-C3-S4-S5 -97°; C3-S4-S5-C6 -89°; S4-S5-C6-O7 74°; S5-C6-O7-C8 94° | 0.75 |